Conformers, calculated (isolated molecules, atoms numbered as in the SMILES, hydrogens last, machine-learned potential, ±0.4 kJ/mol):

c1ccc(Oc2ccc([C@H]3CO3)s2)cc1

{"conformer": "1", "shape": "C3-C4-O5-C6 -171°; C4-O5-C6-C7 -102°; C8-C9-C10-C11 -62°", "relative_energy_kj_per_mol": 0.00}
{"conformer": "2", "shape": "C3-C4-O5-C6 -164°; C4-O5-C6-C7 -108°; C8-C9-C10-C11 -59°", "relative_energy_kj_per_mol": 0.08}
{"conformer": "3", "shape": "C3-C4-O5-C6 -65°; C4-O5-C6-C7 -18°; C8-C9-C10-C11 -61°", "relative_energy_kj_per_mol": 4.90}
{"conformer": "4", "shape": "C3-C4-O5-C6 -62°; C4-O5-C6-C7 -19°; C8-C9-C10-C11 24°", "relative_energy_kj_per_mol": 6.73}

c1coc(-c2ccc(C3CC3)s2)c1

{"conformer": "1", "shape": "O3-C4-C5-C6 -5°; C7-C8-C9-C10 -103°", "relative_energy_kj_per_mol": 0.00}
{"conformer": "2", "shape": "O3-C4-C5-C6 0°; C7-C8-C9-C10 35°", "relative_energy_kj_per_mol": 1.74}
{"conformer": "3", "shape": "O3-C4-C5-C6 174°; C7-C8-C9-C10 -33°", "relative_energy_kj_per_mol": 1.80}
{"conformer": "4", "shape": "O3-C4-C5-C6 -180°; C7-C8-C9-C10 -36°", "relative_energy_kj_per_mol": 3.27}

c1coc(-c2ccc([C@H]3CO3)s2)c1

{"conformer": "1", "shape": "O3-C4-C5-C6 -1°; C7-C8-C9-C10 -61°", "relative_energy_kj_per_mol": 0.00}
{"conformer": "2", "shape": "O3-C4-C5-C6 1°; C7-C8-C9-C10 72°", "relative_energy_kj_per_mol": 5.66}
{"conformer": "3", "shape": "O3-C4-C5-C6 -179°; C7-C8-C9-C10 67°", "relative_energy_kj_per_mol": 7.44}

Brc1nccc(Oc2ccccc2)n1

{"conformer": "1", "shape": "C5-C6-O7-C8 179°; C6-O7-C8-C9 -90°", "relative_energy_kj_per_mol": 0.00}
{"conformer": "2", "shape": "C5-C6-O7-C8 -2°; C6-O7-C8-C9 -87°", "relative_energy_kj_per_mol": 6.00}

C#CCc1ccnc(-c2ccc(C)cc2)n1

{"conformer": "1", "shape": "C2-C3-C4-C5 -3°; N7-C8-C9-C10 180°", "relative_energy_kj_per_mol": 0.00}
{"conformer": "2", "shape": "C2-C3-C4-C5 -2°; N7-C8-C9-C10 175°", "relative_energy_kj_per_mol": 0.08}
{"conformer": "3", "shape": "C2-C3-C4-C5 1°; N7-C8-C9-C10 -176°", "relative_energy_kj_per_mol": 0.08}

C#CCc1ccnc(-c2cccs2)n1

{"conformer": "1", "shape": "C2-C3-C4-C5 0°; N7-C8-C9-C10 0°", "relative_energy_kj_per_mol": 0.00}
{"conformer": "2", "shape": "C2-C3-C4-C5 1°; N7-C8-C9-C10 180°", "relative_energy_kj_per_mol": 0.41}